**Calculated conformers (isolated molecules, atoms numbered as in the SMILES, hydrogens last, ±0.004 eV)**

**C=C[C@@H](CN)C[C@@H](C=C)CC(=O)O**

conformer: shape, relative energy (eV)
1: C1-C2-C3-C4 112°; C2-C3-C4-N5 -176°; C3-C4-N5-H20 69°; C2-C3-C6-C7 57°; C3-C6-C7-C8 60°, 0.000
2: C1-C2-C3-C4 121°; C2-C3-C4-N5 -169°; C3-C4-N5-H20 -168°; C2-C3-C6-C7 73°; C3-C6-C7-C8 72°, 0.002
3: C1-C2-C3-C4 128°; C2-C3-C4-N5 -57°; C3-C4-N5-H20 -60°; C2-C3-C6-C7 65°; C3-C6-C7-C8 64°, 0.011
4: C1-C2-C3-C4 105°; C2-C3-C4-N5 -177°; C3-C4-N5-H20 176°; C2-C3-C6-C7 78°; C3-C6-C7-C8 -73°, 0.044
5: C1-C2-C3-C4 110°; C2-C3-C4-N5 60°; C3-C4-N5-H20 60°; C2-C3-C6-C7 58°; C3-C6-C7-C8 57°, 0.050

**C=C[C@H](CC(=O)O)C[C@@H](C=C)CN**

1: C1-C2-C3-C4 -119°; C2-C3-C4-C5 -69°; C3-C4-C5-O6 74°; C4-C5-O7-H20 178°; C2-C3-C8-C9 -175°, 0.000
2: C1-C2-C3-C4 -122°; C2-C3-C4-C5 -69°; C3-C4-C5-O6 73°; C4-C5-O7-H20 180°; C2-C3-C8-C9 -175°, 0.008
3: C1-C2-C3-C4 -118°; C2-C3-C4-C5 163°; C3-C4-C5-O6 -51°; C4-C5-O7-H20 177°; C2-C3-C8-C9 -163°, 0.045
4: C1-C2-C3-C4 -111°; C2-C3-C4-C5 -62°; C3-C4-C5-O6 5°; C4-C5-O7-H20 -179°; C2-C3-C8-C9 -58°, 0.054
5: C1-C2-C3-C4 -114°; C2-C3-C4-C5 -62°; C3-C4-C5-O6 -2°; C4-C5-O7-H20 180°; C2-C3-C8-C9 -53°, 0.063

**C=C[C@@H](CN)C[C@@H](C=C)CCO**

1: C1-C2-C3-C4 110°; C2-C3-C4-N5 61°; C3-C4-N5-H19 59°; C2-C3-C6-C7 62°; C3-C6-C7-C8 63°, 0.000
2: C1-C2-C3-C4 109°; C2-C3-C4-N5 -64°; C3-C4-N5-H19 -63°; C2-C3-C6-C7 57°; C3-C6-C7-C8 55°, 0.043
3: C1-C2-C3-C4 112°; C2-C3-C4-N5 -66°; C3-C4-N5-H19 178°; C2-C3-C6-C7 62°; C3-C6-C7-C8 58°, 0.059
4: C1-C2-C3-C4 115°; C2-C3-C4-N5 66°; C3-C4-N5-H19 57°; C2-C3-C6-C7 -178°; C3-C6-C7-C8 177°, 0.091
5: C1-C2-C3-C4 112°; C2-C3-C4-N5 -63°; C3-C4-N5-H19 179°; C2-C3-C6-C7 -178°; C3-C6-C7-C8 175°, 0.108